# Geometry (computed, gas phase, Å, at the energy minimum)

17
C6H9ClO
H -0.2200 0.2005 2.1566
O 0.0856 1.4397 -0.8700
C -0.0116 0.1035 1.0993
H -0.5565 -2.0028 -2.6766
C 0.1155 1.3623 0.3426
H 1.0799 -2.3687 -0.8505
H 1.0379 -0.6634 -1.3079
C -0.8049 -1.7074 -1.6588
C 0.4685 -1.4655 -0.8457
H -0.0012 -1.9602 1.2458
H 0.4920 3.4586 0.4885
H -1.3977 -0.7961 -1.7004
C 0.2279 2.6435 1.1520
Cl 1.4733 2.5200 2.4195
C 0.1414 -1.1212 0.5723
H -1.4127 -2.4960 -1.2155
H -0.7176 2.8533 1.6488

Structure: CC/C=C\C(=O)CCl

18
C5H6F3NO3
F 1.0535 0.8312 2.7909
F 2.7431 0.9971 1.4609
O 1.1484 0.2437 -0.7245
N -1.6649 0.2957 -1.6363
C -1.0042 -0.6214 -0.6407
H -0.7187 -0.6929 1.4669
C 0.4099 -0.9003 -1.1246
C 0.6094 0.7327 0.4907
F 1.7753 -0.9076 1.7314
H 0.5387 1.8165 0.4206
C -0.7618 0.0665 0.6884
C 1.5626 0.4107 1.6257
H -1.6322 -1.5049 -0.6029
H -1.5352 0.7842 0.9364
O -2.0678 -0.2332 -2.6594
H 0.7839 -1.8046 -0.6394
O -1.7280 1.4868 -1.3813
H 0.4878 -1.0001 -2.2031

Structure: O=[N+]([O-])[C@H]1CO[C@H](C(F)(F)F)C1

29
C11H15NO2
H -0.6091 -1.1232 -2.4172
C -0.8777 0.9223 0.3221
C 2.4475 -0.8431 -1.0015
C 1.9118 -3.1552 -1.4116
O -2.3333 0.6699 2.1638
H 0.3033 2.6239 -0.2245
H -0.0003 -3.5135 -2.3171
O -2.4402 0.7537 -1.3074
C -2.7131 1.0630 3.4628
H 3.7476 -2.4799 -0.5248
C 0.6897 -2.7679 -1.9478
H 3.1402 -0.0935 -0.6381
C -1.1484 1.3075 1.7557
H -3.6287 0.5334 3.7067
H 1.7017 1.6030 -1.9033
C 0.8482 1.0153 -1.5621
H -1.9407 0.8059 4.1939
N -1.9712 1.5149 -0.4962
H 0.0459 1.1757 -2.2830
C 0.3478 -1.4202 -2.0080
H 1.2080 1.3233 0.5405
H -0.3053 1.0015 2.3868
H -2.8953 2.1407 3.5077
H -0.8890 -0.1617 0.1987
H -1.2546 2.3974 1.8299
H 2.1778 -4.2016 -1.3642
C 2.7927 -2.1876 -0.9387
C 1.2220 -0.4425 -1.5362
C 0.4227 1.5386 -0.1869

Structure: COC[C@H](CCc1ccccc1)N=O

14
C3H7NO2S
C -0.6229 0.7949 0.0841
C 0.2781 1.2633 -1.0489
H -0.0115 2.2737 -1.3313
O 0.6904 -2.5607 0.5035
O 1.6371 1.3289 -0.6744
H -0.4919 1.4498 0.9483
H 1.9050 0.4225 -0.4951
S -1.3750 -1.3598 1.7483
H 1.4278 -2.9383 0.0190
C -0.3649 -0.6199 0.5156
H -2.1464 -0.2779 1.8971
H 0.1408 0.6155 -1.9181
H -1.6671 0.8723 -0.2287
N 0.6005 -1.2642 -0.0195

Structure: OCC/C(S)=N/O

14
C3H7NO2S
N 0.6195 -1.5852 -0.3926
H 1.5782 0.7213 0.5463
H 0.0149 0.8853 -1.3667
H -1.3178 -2.9104 0.4088
C -0.2353 1.4045 0.7077
H -0.7258 0.9762 1.5877
C -0.6077 0.5819 -0.5259
O 1.1576 1.5055 0.9125
H 2.4306 -1.3936 -0.8166
O 1.7143 -0.7573 -0.7583
H -1.6493 0.7809 -0.7800
C -0.4529 -0.8956 -0.2954
S -1.9159 -1.7324 0.1942
H -0.6105 2.4190 0.5783

Structure: OCC/C(S)=N\O

11
C2H6ClNO
H -1.4890 0.4200 -0.9896
H -0.0853 1.2446 1.5112
H -1.7043 -0.3852 0.5827
H -1.1599 -1.3204 -0.8102
H 1.2310 -0.8490 -1.4596
N 0.4509 1.2218 0.6582
C -1.1051 -0.3502 -0.3240
C 0.3307 -0.0112 0.0019
O 1.1601 0.0385 -1.0999
Cl 0.9523 -1.4445 1.0774
H 1.4187 1.4355 0.8519

Structure: C[C@](N)(O)Cl